**Acidities of CC(=O)CC(C)CC=O (calculated, gas phase, 298.15 K, machine-learned potential, ±0.02 eV)**

ion formed,atom,deprotonation enthalpy (eV)
CC(=O)CC(C)[CH-]C=O,C,15.540
CC(=O)[CH-]C(C)CC=O,C,15.551
[CH2-]C(=O)CC(C)CC=O,C,15.627